# Conformers of Nc1nc(C=O)n[nH]1 (computed, isolated molecules, atoms numbered as in the SMILES, hydrogens last, machine-learned potential, ±0.1 kcal/mol)

{"conformer": "1", "shape": "H9-N1-C2-N3 142°; N3-C4-C5-O6 1°", "delta_e_kcal_per_mol": 0.00}
{"conformer": "2", "shape": "H9-N1-C2-N3 141°; N3-C4-C5-O6 -178°", "delta_e_kcal_per_mol": 0.92}